Electron affinities of radicals, calculated (isolated molecules, 298.15 K, machine-learned potential, ±2 kJ/mol):

radical: anion | electron affinity (kJ/mol)
[CH2]C(=O)c1cc(-c2ccccc2)n[nH]1: [CH2-]C(=O)c1cc(-c2ccccc2)n[nH]1 | 242.1
CC(=O)C1=CC(c2ccccc2)=N[N]1: CC(=O)c1cc(-c2ccccc2)n[n-]1 | 333.7
C=C[C](OC(=O)CNC(C)=O)S(C)=O: C=C[C-](OC(=O)CNC(C)=O)S(C)=O | 215.1
C=CC(OC(=O)[CH]NC(C)=O)S(C)=O: C=CC(OC(=O)[CH-]NC(C)=O)S(C)=O | 218.2
C=CC(OC(=O)C[N]C(C)=O)S(C)=O: C=CC(OC(=O)C[N-]C(C)=O)S(C)=O | 326.0
[CH2]C(=O)NCC(=O)OC(C=C)S(C)=O: C=CC(OC(=O)CNC([CH2-])=O)S(C)=O | 214.4
[CH2]S(=O)C(C=C)OC(=O)CNC(C)=O: C=CC(OC(=O)CNC(C)=O)S([CH2-])=O | 264.1
[NH]C(=O)CC(=S)Cl: [NH-]C(=O)CC(=S)Cl | 323.3
NC(=O)[CH]C(=S)Cl: NC(=O)[CH-]C(=S)Cl | 285.2
O=C[CH]CCC(F)(F)F: O=C[CH-]CCC(F)(F)F | 209.7
CC(C)C=N[O]: CC(C)C=N[O-] | 136.7
[C]#CCC(N)CN(C)C: [C-]#CCC(N)CN(C)C | 298.2
C#CCC([NH])CN(C)C: C#CCC([NH-])CN(C)C | 105.1
[C]#Cc1cnc(C#C)nc1: [C-]#Cc1cnc(C#C)nc1 | 365.1
[C]#Cc1ncc(C#C)cn1: [C-]#Cc1ncc(C#C)cn1 | 355.5